**Calculated effects of one substituent (gas phase, 298.15 K, from a machine-learned potential, ±0.02 eV)**

**Bond dissociation enthalpy**

| substituent | molecule | product | bond dissociation enthalpy (eV) |
| --- | --- | --- | --- |
| fluoromethyl | FCC1C=CCCC1 | FCC1C=[C]CCC1 + [H] | 4.737 |
| 2-furyl | C1=CC(c2ccco2)CCC1 | [C]1=CC(c2ccco2)CCC1 + [H] | 4.735 |
| propargyl | C#CCC1C=CCCC1 | C#CCC1C=[C]CCC1 + [H] | 4.734 |
| phenyl | C1=CC(c2ccccc2)CCC1 | [C]1=CC(c2ccccc2)CCC1 + [H] | 4.731 |
| methoxymethyl | COCC1C=CCCC1 | COCC1C=[C]CCC1 + [H] | 4.732 |
| nitro | O=[N+]([O-])C1C=CCCC1 | O=[N+]([O-])C1C=[C]CCC1 + [H] | 4.731 |
| 2-oxopropyl | CC(=O)CC1C=CCCC1 | CC(=O)CC1C=[C]CCC1 + [H] | 4.732 |
| cyanomethyl | N#CCC1C=CCCC1 | N#CCC1C=[C]CCC1 + [H] | 4.743 |
| propynyl | CC#CC1C=CCCC1 | CC#CC1C=[C]CCC1 + [H] | 4.734 |
| 4-methoxyphenyl | COc1ccc(C2C=CCCC2)cc1 | COc1ccc(C2C=[C]CCC2)cc1 + [H] | 4.728 |
| 4-fluorophenyl | Fc1ccc(C2C=CCCC2)cc1 | Fc1ccc(C2C=[C]CCC2)cc1 + [H] | 4.734 |
| isopropenyl | C=C(C)C1C=CCCC1 | C=C(C)C1C=[C]CCC1 + [H] | 4.730 |

**Deprotonation enthalpy**

| substituent | molecule | product | deprotonation enthalpy (eV) |
| --- | --- | --- | --- |
| acetyl | CC(=O)C1CN(Cc2ccccc2)CCO1 | CC(=O)[C-]1CN(Cc2ccccc2)CCO1 | 15.811 |
| carboxy | O=C(O)C1CN(Cc2ccccc2)CCO1 | O=C(O)[C-]1CN(Cc2ccccc2)CCO1 | 15.908 |
| cyano | N#CC1CN(Cc2ccccc2)CCO1 | N#C[C-]1CN(Cc2ccccc2)CCO1 | 16.077 |
| nitro | O=[N+]([O-])C1CN(Cc2ccccc2)CCO1 | O=[N+]([O-])[C-]1CN(Cc2ccccc2)CCO1 | 15.504 |
| carbamoyl | NC(=O)C1CN(Cc2ccccc2)CCO1 | NC(=O)[C-]1CN(Cc2ccccc2)CCO1 | 16.224 |
| formyl | O=CC1CN(Cc2ccccc2)CCO1 | O=C[C-]1CN(Cc2ccccc2)CCO1 | 15.668 |
| methoxycarbonyl | COC(=O)C1CN(Cc2ccccc2)CCO1 | COC(=O)[C-]1CN(Cc2ccccc2)CCO1 | 16.040 |
| methylsulfonyl | CS(=O)(=O)C1CN(Cc2ccccc2)CCO1 | CS(=O)(=O)[C-]1CN(Cc2ccccc2)CCO1 | 15.905 |

**Proton affinity**

| substituent | molecule | product | proton affinity (eV) |
| --- | --- | --- | --- |
| carboxymethyl | O=C(O)Cc1cc(CF)[nH]n1 | O=C(O)Cc1cc(CF)[nH][nH+]1 | 9.660 |
| isopropyl | CC(C)c1cc(CF)[nH]n1 | CC(C)c1cc(CF)[nH][nH+]1 | 9.596 |
| bromo | FCc1cc(Br)n[nH]1 | FCc1cc(Br)[nH+][nH]1 | 9.136 |
| acetoxy | CC(=O)Oc1cc(CF)[nH]n1 | CC(=O)Oc1cc(CF)[nH][nH+]1 | 9.520 |
| 4-methoxyphenyl | COc1ccc(-c2cc(CF)[nH]n2)cc1 | COc1ccc(-c2cc(CF)[nH][nH+]2)cc1 | 9.679 |
| H | FCc1ccn[nH]1 | FCc1cc[nH+][nH]1 | 9.318 |